Calculated electron affinities of radicals (isolated molecules, 298.15 K, ±0.7 kcal/mol)

radical,anion,electron affinity (kcal/mol)
C=CC([N]c1cncc(N(O)C=O)c1)c1ncno1,C=CC([N-]c1cncc(N(O)C=O)c1)c1ncno1,65.1
C=CC(Nc1cncc(N([O])C=O)c1)c1ncno1,C=CC(Nc1cncc(N([O-])C=O)c1)c1ncno1,54.3